# Electron affinities of radicals (computed, gas phase, 298.15 K, ±0.5 kcal/mol)

radical,anion,electron affinity (kcal/mol)
NC=C=C[CH]C(N)=O,NC=C=C[CH-]C(N)=O,40.6
CC(=O)CCC[CH]C=O,CC(=O)CCC[CH-]C=O,43.8
[NH]c1ccsn1,[NH-]c1ccsn1,44.2
N#C[CH]CC=O,N#C[CH-]CC=O,44.3
[NH]C=C=CCC(N)=O,[NH-]C=C=CCC(N)=O,44.5
CC(=O)[CH]CCCC=O,CC(=O)[CH-]CCCC=O,45.4
COC(=O)[CH]OC(=O)c1cccc(OC(C)=O)c1,COC(=O)[CH-]OC(=O)c1cccc(OC(C)=O)c1,45.6
[CH2]C(=O)CCCCC=O,[CH2-]C(=O)CCCCC=O,47.0
CC(=O)Nc1nc2ccc([O])cc2[nH]1,CC(=O)Nc1nc2ccc([O-])cc2[nH]1,48.0
[CH2]C(=O)OC1COC(C(F)(F)F)C1,[CH2-]C(=O)OC1COC(C(F)(F)F)C1,50.0
[CH2]C(=O)c1ccnc(CC)n1,[CH2-]C(=O)c1ccnc(CC)n1,53.1
[CH2]C(=O)Oc1cccc(C(=O)OCC(=O)OC)c1,[CH2-]C(=O)Oc1cccc(C(=O)OCC(=O)OC)c1,54.8
N#CC[CH]C=O,N#CC[CH-]C=O,55.8
[CH2]C(=O)Nc1nc2ccc(O)cc2[nH]1,[CH2-]C(=O)Nc1nc2ccc(O)cc2[nH]1,57.7
[NH]C(=O)CC=C=CN,[NH-]C(=O)CC=C=CN,68.9
CC(=O)[N]c1nc2ccc(O)cc2[nH]1,CC(=O)[N-]c1nc2ccc(O)cc2[nH]1,69.7
C#Cc1cnc([S])nc1,C#Cc1cnc([S-])nc1,70.0
CC(=O)NC1=Nc2ccc(O)cc2[N]1,CC(=O)Nc1nc2ccc(O)cc2[n-]1,70.2
[C]#Cc1cccc(-c2ccccc2)n1,[C-]#Cc1cccc(-c2ccccc2)n1,78.9
[C]#Cc1cnc(S)nc1,[C-]#Cc1cnc(S)nc1,84.2